Bonds broken and formed, computed (gas phase, 298.15 K, bond dissociation enthalpies in kcal/mol, from a machine-learned potential, ±0.5 kcal/mol)

Cc1ccc(C2CC2)nn1 + N → Nc1ccc(C2CC2)nn1 + C
Broken: C-C in Cc1ccc(C2CC2)nn1 101.7, N-H in N 107.2
Formed: C-N in Nc1ccc(C2CC2)nn1 105.5, C-H in C 104.7
ΔH = 208.9 - 210.2 = -1.3 kcal/mol